Isomers (computed, gas phase, 298.15 K)

C14H14N4O5S (±0.04 eV):

{"isomer": "COC(=O)c1scc(/N=N/c2cc(N)c(CO)cn2)c1C(=O)OC", "delta_h_relative_to_the_lowest_isomer_listed_ev": 0.000}
{"isomer": "C=Cc1ccc(NOCSc2nnno2)cc1C(=O)CC(=O)OC", "delta_h_relative_to_the_lowest_isomer_listed_ev": 3.406}
{"isomer": "CC(C)(C)c1cc([N+](=O)[O-])c(NC(=O)c2ccns2)cc1[N+](=O)[O-]", "delta_h_relative_to_the_lowest_isomer_listed_ev": 4.031}

C10H18O2S (±0.01 eV):

{"isomer": "OCC[C@H]1CS[C@H]2CCC[C@@]12CO", "delta_h_relative_to_the_lowest_isomer_listed_ev": 0.000}
{"isomer": "OCC[C@H]1CS[C@@H]2CCC[C@]12CO", "delta_h_relative_to_the_lowest_isomer_listed_ev": 0.074}
{"isomer": "OCC[C@H]1CS[C@H]2CCC[C@]12CO", "delta_h_relative_to_the_lowest_isomer_listed_ev": 0.441}
{"isomer": "OCC[C@H]1CS[C@@H]2CCC[C@@]12CO", "delta_h_relative_to_the_lowest_isomer_listed_ev": 0.551}